Distorted molecules: computed positions (Å) and forces (eV/Å, ±0.009); atoms in the order of the SMILES, hydrogens last

CC(=O)C[C@H](O)c1ccc(C)cc1

Energy above the relaxed shape: 6.543 eV

atom x y z Fx Fy Fz
C1 1.332 3.108 3.129 5.380 -7.483 -4.613
C2 1.262 2.779 1.710 -2.477 1.440 -1.098
O3 1.523 3.686 0.930 0.374 -0.991 -0.574
C4 0.572 1.457 1.252 0.310 0.018 -1.199
C5 0.574 1.286 -0.360 -0.164 2.278 1.485
O6 -0.281 2.347 -0.900 -1.350 -6.499 -1.979
C7 0.021 0.003 -0.775 -2.503 -3.196 -0.400
C8 0.776 -1.116 -0.751 -1.911 -2.867 -1.336
C9 0.357 -2.468 -1.102 -11.219 15.817 0.773
C10 -1.015 -2.486 -1.454 2.137 -6.288 -0.272
C11 -1.508 -4.001 -1.711 -1.949 3.720 -2.318
C12 -1.836 -1.393 -1.482 -4.896 -7.648 -2.859
C13 -1.351 -0.346 -1.095 3.414 16.232 3.094
H14 1.794 3.880 3.413 3.099 6.317 1.658
H15 0.710 2.728 3.717 -6.129 -2.587 4.602
H16 2.181 2.156 3.398 -1.520 2.400 -0.395
H17 -0.459 1.330 1.662 0.599 0.616 -0.417
H18 1.096 0.612 1.667 0.474 -0.359 0.183
H19 1.667 1.375 -0.686 -1.502 0.082 0.185
H20 0.083 3.063 -0.571 2.666 5.866 2.308
H21 1.677 -0.972 -0.403 5.129 0.321 1.412
H22 0.868 -3.160 -1.153 8.939 -11.973 -0.566
H23 -0.872 -4.534 -2.350 1.617 -0.669 -0.462
H24 -2.411 -3.939 -2.413 0.571 -0.184 1.514
H25 -1.684 -4.523 -0.819 -0.474 -0.589 1.107
H26 -2.887 -1.379 -1.810 0.595 -0.698 0.220
H27 -1.941 0.738 -1.108 0.791 -3.075 -0.053

O=[N+]([O-])N1CC1

Energy above the relaxed shape: 0.168 eV

atom x y z Fx Fy Fz
O1 -1.608 -0.953 1.255 1.659 -0.617 -1.189
N2 -0.618 -1.229 0.528 -2.960 2.184 1.175
O3 0.095 -2.167 0.615 1.074 -1.383 -0.007
N4 -0.401 -0.310 -0.552 -0.904 -1.122 0.232
C5 -0.248 1.069 -0.126 -1.112 1.265 -0.377
C6 0.894 0.257 -0.541 2.412 0.405 -0.791
H7 -0.728 1.784 -0.830 0.529 -0.591 0.765
H8 -0.375 1.267 0.931 -0.020 -0.013 -0.148
H9 1.361 0.391 -1.519 -0.315 -0.042 0.241
H10 1.621 -0.053 0.204 -0.364 -0.085 0.099